# Reaction enthalpies from bond strengths (computed, isolated molecules, 298.15 K, bond dissociation enthalpies in kJ/mol, machine-learned potential, ±3 kJ/mol)

COc1ccc(COP(=O)(OC)OC)cc1 + hydrogen chloride (Cl) -> COc1ccc(CCl)cc1 + COP(=O)(O)OC; broken C-O in COc1ccc(COP(=O)(OC)OC)cc1 335.8, Cl-H in hydrogen chloride (Cl) 431.1; formed C-Cl in COc1ccc(CCl)cc1 299.6, O-H in COP(=O)(O)OC 475.8; ΔH 766.9 - 775.4 = -8.5 kJ/mol